## Vibrations of CSc1nc([C@H](C)C[N+](=O)[O-])no1, C6H9N3O3S, calculated (isolated molecules, harmonic)

Vibrational wavenumbers, cm⁻¹: 24, 38, 55, 68, 91, 124, 150, 181, 219, 225, 246, 292, 371, 408, 454, 493, 515, 641, 686, 699, 736, 769, 805, 896, 913, 933, 952, 990, 993, 1008, 1028, 1060, 1136, 1160, 1245, 1247, 1300, 1358, 1363, 1376, 1393, 1413, 1424, 1468, 1482, 1485, 1501, 1511, 1528, 1593, 1615, 3050, 3068, 3097, 3103, 3133, 3137, 3169, 3176, 3177
Zero-point energy: 102.6 kcal/mol
Entropy at 298.15 K (vibrations below 60 cm^-1 counted as 60): 491.2 J/(mol K)
Rotational constants (GHz): 1.588, 0.320, 0.290